Enthalpies of isomers, computed (isolated molecules, 298.15 K):

C6H11NOSi (±0.19 kcal/mol):

isomer                            enthalpy above the lowest of these (kcal/mol)
NC(=O)/C=C\[C@@H]1C[C@H]1[SiH3]   0.0
NC(=O)/C=C/[C@@H]1C[C@H]1[SiH3]   0.6
NC(=O)/C=C\[C@@H]1C[C@@H]1[SiH3]  1.3
NC(=O)/C=C/[C@@H]1C[C@@H]1[SiH3]  1.3

C10H9NO (±0.5 kcal/mol):

isomer                enthalpy above the lowest of these (kcal/mol)
c1cc2nc3c(cc2o1)CCC3  0.0
c1cc2c3c(oc2cn1)CCC3  8.3

C7H14N2OS (±0.5 kcal/mol):

isomer                     enthalpy above the lowest of these (kcal/mol)
CC(=O)NC(=S)NC(C)(C)C      0.0
CS[C@@H]1CCN(CN)C(=O)C1    16.7
C=C(C)CNC(=O)[C@@H](N)SC   27.6
C=C(C)[C@@H](N)C(=O)NCSC   27.9
CSCNC(=O)[C@@H](N)C1CC1    36.3
CS[C@@H](N)C(=O)NCC1CC1    36.9
CN(C)[C@@H]1CCN(S)C(=O)C1  38.9
CS[C@@H]1CCN(NC(C)=O)C1    41.9

C15H17NO (±0.3 kcal/mol):

isomer                                         enthalpy above the lowest of these (kcal/mol)
O=C(c1cc2c(cn1)CCC2)[C@@H]1C[C@H]2CC[C@H]21    0.0
O=C(c1cc2c(cn1)CCC2)[C@@H]1C[C@@H]2CC[C@@H]21  0.3

C8H8ClNO (±0.2 kcal/mol):

isomer                        enthalpy above the lowest of these (kcal/mol)
N[C@@H]1O[C@H]1c1ccc(Cl)cc1   0.0
N[C@@H]1O[C@@H]1c1ccc(Cl)cc1  0.1

C14H9F3N4O (±0.3 kcal/mol):

isomer                                        enthalpy above the lowest of these (kcal/mol)
C#Cc1cc(/C=C/c2nnn[nH]2)cc(C(=O)CC(F)(F)F)c1  0.0
C#Cc1cc(/C=C\c2nnn[nH]2)cc(C(=O)CC(F)(F)F)c1  2.1